Deprotonation enthalpies (calculated, gas phase, 298.15 K, ±0.6 kcal/mol)

CS(=O)(=O)CNc1cccc(S)c1

ion formed	atom	deprotonation enthalpy (kcal/mol)
CS(=O)(=O)CNc1cccc([S-])c1	S	330.9
CS(=O)(=O)C[N-]c1cccc(S)c1	N	344.2
CS(=O)(=O)[CH-]Nc1cccc(S)c1	C	357.3
[CH2-]S(=O)(=O)CNc1cccc(S)c1	C	359.1

CS(=O)(=O)c1cccc(NCBr)c1

ion formed	atom	deprotonation enthalpy (kcal/mol)
[CH2-]S(=O)(=O)c1cccc(NCBr)c1	C	361.0